**Calculated reaction enthalpies from bond strengths (gas phase, 298.15 K, bond dissociation enthalpies in kJ/mol, ±2 kJ/mol)**

COCC(CC=O)SC + hydrogen peroxide, OO -> water, O + COCC(CC(=O)O)SC: ΔH -372.2 kJ/mol
  broken: H-C in COCC(CC=O)SC 374.2, O-O in hydrogen peroxide, OO 209.5
  formed: H-O in water, O 496.4, C-O in COCC(CC(=O)O)SC 459.5